Computed reaction enthalpies from bond strengths (isolated molecules, 298.15 K, bond dissociation enthalpies in kcal/mol, ±0.5 kcal/mol)

FC(F)(F)OCC=CCl + hydrogen chloride, Cl → ClC=CCCl + OC(F)(F)F
Broken: C-O in FC(F)(F)OCC=CCl 81.1, Cl-H in hydrogen chloride, Cl 103.0
Formed: C-Cl in ClC=CCCl 67.4, O-H in OC(F)(F)F 119.5
ΔH = 184.1 - 186.9 = -2.8 kcal/mol